Calculated electron affinities of radicals (isolated molecules, 298.15 K, machine-learned potential, ±1.9 kJ/mol)

radical: anion, electron affinity (kJ/mol)
[C]#CCC(F)CC(C)C: [C-]#CCC(F)CC(C)C, 305
[C]#CCCC(F)Br: [C-]#CCCC(F)Br, 316
[C]#CCCC(F)CCl: [C-]#CCCC(F)CCl, 318
C=CC(F)C[S]: C=CC(F)C[S-], 233